Conformers, calculated (gas phase, atoms numbered as in the SMILES, hydrogens last, from a machine-learned potential, ±0.004 eV)

**OC[C@@H]1O[C@@H]1C(F)F**

conformer,shape,ΔE (eV)
1,H9-O1-C2-C3 -52°; O1-C2-C3-O4 31°; O4-C5-C6-F7 85°,0.000
2,H9-O1-C2-C3 62°; O1-C2-C3-O4 -78°; O4-C5-C6-F7 91°,0.028
3,H9-O1-C2-C3 -66°; O1-C2-C3-O4 157°; O4-C5-C6-F7 104°,0.034
4,H9-O1-C2-C3 -180°; O1-C2-C3-O4 -90°; O4-C5-C6-F7 -150°,0.092
5,H9-O1-C2-C3 68°; O1-C2-C3-O4 -81°; O4-C5-C6-F7 -167°,0.096

**O=C(O)C[C@H]1CC[C@@H]([SiH3])CC1**

conformer,shape,ΔE (eV)
1,O1-C2-O3-H12 1°; O1-C2-C4-C5 17°; C2-C4-C5-C6 68°; C4 on C5 equatorial; Si9 on C8 axial,0.000
2,O1-C2-O3-H12 0°; O1-C2-C4-C5 113°; C2-C4-C5-C6 179°; C4 on C5 equatorial; Si9 on C8 axial,0.023
3,O1-C2-O3-H12 0°; O1-C2-C4-C5 1°; C2-C4-C5-C6 -64°; C4 on C5 equatorial; Si9 on C8 axial,0.055
4,O1-C2-O3-H12 0°; O1-C2-C4-C5 82°; C2-C4-C5-C6 -64°; C4 on C5 equatorial; Si9 on C8 axial,0.061
5,O1-C2-O3-H12 1°; O1-C2-C4-C5 19°; C2-C4-C5-C6 64°,0.198

**O=C(O)C[C@H]1CC[C@H]([SiH3])CC1**

conformer,shape,ΔE (eV)
1,O1-C2-O3-H12 1°; O1-C2-C4-C5 17°; C2-C4-C5-C6 68°; C4 on C5 equatorial; Si9 on C8 equatorial,0.000
2,O1-C2-O3-H12 0°; O1-C2-C4-C5 -117°; C2-C4-C5-C6 58°; C4 on C5 equatorial; Si9 on C8 equatorial,0.019
3,O1-C2-O3-H12 0°; O1-C2-C4-C5 0°; C2-C4-C5-C6 -63°; C4 on C5 equatorial; Si9 on C8 equatorial,0.050
4,O1-C2-O3-H12 0°; O1-C2-C4-C5 78°; C2-C4-C5-C6 -67°; C4 on C5 equatorial; Si9 on C8 equatorial,0.059

**COC(CO)(CCCl)OC**

conformer,shape,ΔE (eV)
1,C1-O2-C3-C4 54°; O2-C3-C4-O5 -80°; C3-C4-O5-H16 -44°; O2-C3-C6-C7 -65°; C3-C6-C7-Cl8 178°; hydrogen bond O5-H···O9 2.09 Å,0.000
2,C1-O2-C3-C4 -178°; O2-C3-C4-O5 44°; C3-C4-O5-H16 -46°; O2-C3-C6-C7 -179°; C3-C6-C7-Cl8 -81°; hydrogen bond O5-H···O2 2.10 Å,0.036
3,C1-O2-C3-C4 -55°; O2-C3-C4-O5 78°; C3-C4-O5-H16 46°; O2-C3-C6-C7 -28°; C3-C6-C7-Cl8 -178°; hydrogen bond O5-H···O9 2.12 Å,0.045
4,C1-O2-C3-C4 -51°; O2-C3-C4-O5 -60°; C3-C4-O5-H16 180°; O2-C3-C6-C7 -175°; C3-C6-C7-Cl8 172°,0.049
5,C1-O2-C3-C4 -55°; O2-C3-C4-O5 -179°; C3-C4-O5-H16 -56°; O2-C3-C6-C7 54°; C3-C6-C7-Cl8 82°,0.057